Relaxed molecules, calculated positions (Å). Atoms in no particular order

17
C4H9NO2S
H 0.64 0.51 -2.36
H -1.07 1.19 2.94
H 0.54 -1.89 0.70
H 1.37 -2.76 -0.63
H 0.82 1.60 0.72
C 0.93 -1.82 -0.32
H 1.65 -1.01 -0.41
C -0.71 0.28 -1.04
O 0.40 0.97 -1.53
C -0.07 1.18 1.17
H -1.85 0.10 0.82
H 0.26 2.19 2.89
N -0.16 1.35 2.54
H -1.60 0.50 -1.63
O 0.21 -1.39 -2.81
S -0.42 -1.51 -1.46
C -0.94 0.51 0.40

Bonds of each atom but hydrogen, with their lengths:
C6: H3 1.09, H4 1.08, H7 1.09, S16 1.79
C8: O9 1.40, H14 1.09, S16 1.86, C17 1.48
O9: H1 0.98, C8 1.40
C10: H5 1.08, N13 1.38, C17 1.34
N13: H2 1.01, C10 1.38, H12 1.00
O15: S16 1.49
S16: C6 1.79, C8 1.86, O15 1.49
C17: C8 1.48, C10 1.34, H11 1.08

Double bonds: C10=C17, O15=S16

C8 [C@H]: H14, O9, C17 anticlockwise seen from S16
C17=C10 E: C8 and N13 on opposite sides

SMILES: C[S@](=O)[C@H](O)/C=C/N

Atoms in the order of the SMILES: C6, S16, O15, C8, O9, C17, C10, N13


20
C6H9F2NO2
O 0.31 -0.05 1.83
H 0.40 -2.53 -0.27
H 0.50 -2.48 2.79
C 0.33 -0.65 0.78
C 0.75 -2.09 0.66
H -0.36 3.47 -2.02
C -1.07 1.52 -1.68
C -0.95 2.65 -2.38
H -1.47 2.76 -3.32
O 0.00 -0.13 -0.40
H 1.84 -2.13 0.66
C 0.24 -2.90 1.82
C -0.41 1.29 -0.35
H 1.04 2.05 0.82
H -1.68 0.70 -2.03
N 0.65 2.19 -0.10
F -1.11 -3.00 1.75
F 0.74 -4.16 1.75
H -1.13 1.36 0.46
H 1.38 2.12 -0.80

Bonds of each atom but hydrogen, with their lengths:
O1: C4 1.21
C4: O1 1.21, C5 1.50, O10 1.33
C5: H2 1.09, C4 1.50, H11 1.09, C12 1.50
C7: C8 1.33, C13 1.50, H15 1.08
C8: H6 1.07, C7 1.33, H9 1.08
O10: C4 1.33, C13 1.48
C12: H3 1.09, C5 1.50, F17 1.36, F18 1.36
C13: C7 1.50, O10 1.48, N16 1.41, H19 1.09
N16: C13 1.41, H14 1.01, H20 1.01
F17: C12 1.36
F18: C12 1.36

Double bonds: O1=C4, C7=C8

C13 [C@H]: H19, N16, O10 anticlockwise seen from C7

SMILES: C=C[C@H](N)OC(=O)CC(F)F

Atoms in the order of the SMILES: C8, C7, C13, N16, O10, C4, O1, C5, C12, F18, F17


21
C9H11N
H -5.86 0.13 -0.97
H -5.64 -0.43 -2.63
C 2.70 -0.63 1.46
C -3.86 -0.01 -1.60
C -0.71 -0.27 0.07
H 1.25 -0.93 -0.60
C 3.45 0.60 1.85
C -1.31 -0.48 -1.11
H 3.11 1.10 2.75
H -1.26 0.12 0.92
C 4.48 1.09 1.15
H 5.01 1.97 1.48
H 2.83 -1.39 2.23
N 1.27 -0.33 1.38
H 3.09 -1.03 0.51
H -5.40 1.27 -2.24
C -2.69 -0.22 -1.36
H -0.73 -0.87 -1.94
C 0.70 -0.54 0.26
C -5.26 0.25 -1.87
H 4.82 0.61 0.25

Bonds of each atom but hydrogen, with their lengths:
C3: C7 1.49, H13 1.09, N14 1.46, H15 1.10
C4: C17 1.21, C20 1.45
C5: C8 1.34, H10 1.08, C19 1.45
C7: C3 1.49, H9 1.08, C11 1.34
C8: C5 1.34, C17 1.43, H18 1.09
C11: C7 1.34, H12 1.08, H21 1.08
N14: C3 1.46, C19 1.27
C17: C4 1.21, C8 1.43
C19: C5 1.45, H6 1.09, N14 1.27
C20: H1 1.09, H2 1.09, C4 1.45, H16 1.09

Double bonds: C5=C8, C7=C11, N14=C19
Triple bond: C4#C17

N14=C19 E: C3 and C5 on opposite sides
C5=C8 E: C19 and C17 on opposite sides

SMILES: C=CC/N=C/C=C/C#CC

Atoms in the order of the SMILES: C11, C7, C3, N14, C19, C5, C8, C17, C4, C20